## Acidities of COC(C)CO (computed, gas phase, 298.15 K, ±1.8 kJ/mol)

ion formed	atom	deprotonation enthalpy (kJ/mol)
COC(C)C[O-]	O	1568.7